Tautomeric equilibria (computed, isolated molecules, 298.15 K, from a machine-learned potential, ±2 kJ/mol):

tautomer A: tautomer B, ΔH (A to B) (kJ/mol), ΔG (A to B) (kJ/mol)
- NC(=O)C1CCCC(C=O)N1: N=C(O)C1CCCC(=CO)N1, 71, 71
- NC(=O)C1CCCC(C=O)N1: NC(=O)C1CCCC(=CO)N1, 21, 19
- NC(=O)C1CCCC(C=O)N1: NC(O)=C1CCCC(=CO)N1, 123, 120
- NC(=O)C1CCCC(C=O)N1: N=C(O)C1CCCC(C=O)N1, 52, 53
- CC(=O)NCOC(=O)NCCN: CC(O)=NCOC(O)=NCCN, 137, 143
- CC(=O)NCOC(=O)NCCN: CC(O)=NCOC(=O)NCCN, 54, 59
- CC(=O)NCOC(=O)NCCN: C=C(O)NCOC(=O)NCCN, 107, 110
- CC(=O)NCOC(=O)NCCN: C=C(O)NCOC(O)=NCCN, 185, 192